Computed enthalpies of isomers of C11H16N2 (gas phase, 298.15 K, machine-learned potential, ±0.2 kcal/mol)

isomer	enthalpy above the lowest of these (kcal/mol)
CN(C)c1cccc(/C=C/CN)c1	0.0
CN(C)c1cccc(/C=C\CN)c1	1.9